Vibrations of CN(CCC(=O)O)C(=O)CCl, C6H10ClNO3 (computed, gas phase, harmonic)

Harmonic vibrations (cm^-1): 37, 47, 67, 83, 136, 153, 176, 198, 216, 316, 367, 409, 455, 512, 540, 569, 623, 664, 676, 747, 808, 819, 926, 949, 979, 1058, 1070, 1139, 1156, 1169, 1199, 1246, 1263, 1288, 1316, 1357, 1408, 1430, 1450, 1468, 1471, 1483, 1497, 1515, 1543, 1714, 1808, 3044, 3060, 3073, 3106, 3121, 3132, 3135, 3176, 3187, 3771
Zero-point energy: 104.8 kcal/mol
Entropy at 298.15 K (vibrations below 60 cm^-1 counted as 60): 460.5 J/(mol K)
Rotational constants (GHz): 2.075, 0.455, 0.420